# Torsional energies, computed (gas phase, the rest relaxed at each angle, atoms numbered as in the SMILES, hydrogens last, from a machine-learned potential, ±0.1 kcal/mol)

## FC(F)CBr

F1-C2-C4-Br5 angle (degrees),energy (kcal/mol)
0,5.4
15,4.6
30,3.1
45,1.3
60,0.1
75,0.0
90,0.9
105,2.1
120,2.8
135,2.3
150,1.2
165,0.1
180,0.0
195,0.1
210,1.2
225,2.3
240,2.8
255,2.1
270,0.9
285,0.0
300,0.1
315,1.3
330,3.1
345,4.6

## C[SiH2]C(C)(C)C

C1-Si2-C3-C4 angle (degrees),energy (kcal/mol)
0,2.6
15,2.1
30,1.1
45,0.3
60,0.0
75,0.3
90,1.1
105,2.1
120,2.6
135,2.1
150,1.1
165,0.3
180,0.0
195,0.3
210,1.1
225,2.1
240,2.6
255,2.1
270,1.1
285,0.3
300,0.0
315,0.3
330,1.1
345,2.1

## N#CC/C=C/C1CC1

C2-C3-C4-C5 angle (degrees),energy (kcal/mol)
0,0.0
15,0.3
30,1.0
45,1.9
60,2.4
75,2.1
90,1.4
105,0.7
120,0.5
135,0.7
150,1.3
165,2.0
180,2.3
195,2.0
210,1.3
225,0.7
240,0.5
255,0.7
270,1.4
285,2.1
300,2.4
315,1.9
330,1.0
345,0.3

## C=COCF

C2-O3-C4-F5 angle (degrees),energy (kcal/mol)
0,9.4
15,8.1
30,5.7
45,2.9
60,0.8
75,0.0
90,0.7
105,2.4
120,3.9
135,3.7
150,3.2
165,2.6
180,2.4
195,2.6
210,3.2
225,3.7
240,3.9
255,2.4
270,0.7
285,0.0
300,0.8
315,2.9
330,5.7
345,8.1

## COc1ccc(-c2ncccn2)cc1

C5-C6-C7-N8 angle (degrees),energy (kcal/mol)
0,0.0
15,0.3
30,1.1
45,2.6
60,4.7
75,6.5
90,7.4
105,6.5
120,4.6
135,2.6
150,1.1
165,0.3
180,0.0
195,0.3
210,1.1
225,2.6
240,4.6
255,6.5
270,7.4
285,6.5
300,4.7
315,2.6
330,1.1
345,0.3